# Isomers (computed, isolated molecules, 298.15 K)

## C5H9N3 (±0.4 kcal/mol)

isomer	enthalpy above the lowest of these (kcal/mol)
CN(C)c1cc[nH]n1	0.0
C=C(C)N1CCN=N1	24.5
CC(C)/C=C\N=[N+]=[N-]	28.3
C1CN(C2CC2)N=N1	38.3

## C11H16BN3O3S2 (±0.3 kcal/mol)

isomer	enthalpy above the lowest of these (kcal/mol)
OB(O)[C@H]1Cc2c(CS[C@@H]3CCOCCS3)nnnc21	0.0
OB(O)[C@H]1Cc2c(CS[C@H]3CCOCCS3)nnnc21	0.9

## C16H13NO (±0.3 kcal/mol)

isomer	enthalpy above the lowest of these (kcal/mol)
N#Cc1ccc([C@H](O)/C=C/c2ccccc2)cc1	0.0
N#Cc1ccc([C@H](O)/C=C\c2ccccc2)cc1	2.6

## C11H13NO2 (±0.6 kcal/mol)

isomer	enthalpy above the lowest of these (kcal/mol)
CCc1cccc(C(=O)CC(N)=O)c1	0.0
CC(=O)NCC(=O)c1cccc(C)c1	2.7
CC(=O)N[C@H](C(C)=O)c1ccccc1	4.2
CN(C)CC(=O)c1cccc(C=O)c1	35.8